Bond strengths of CC(C)c1c[nH]cn1, computed (isolated molecules, 298.15 K, ±1.9 kJ/mol)

| bond | radicals formed | bond dissociation enthalpy (kJ/mol) |
| --- | --- | --- |
| C-C | [CH3] + C[CH]c1c[nH]cn1 | 327 |
| C-C | C[CH]C + [c]1c[nH]cn1 | 449 |
| C-H | [CH2]C(C)c1c[nH]cn1 + [H] | 426 |
| C-H | C[C](C)c1c[nH]cn1 + [H] | 363 |
| C-H | CC(C)c1[c][nH]cn1 + [H] | 503 |
| N-H | CC(C)C1=C[N]C=N1 + [H] | 393 |
| C-H | CC(C)c1c[nH][c]n1 + [H] | 487 |